**Reaction enthalpies from bond strengths (computed, gas phase, 298.15 K, bond dissociation enthalpies in kJ/mol, machine-learned potential, ±1.9 kJ/mol)**

CCOC(=O)CS + Cl (hydrogen chloride) -> CC(Cl)OC(=O)CS + [H][H] (hydrogen); broken C-H in CCOC(=O)CS 410.2, Cl-H in Cl (hydrogen chloride) 431.1; formed C-Cl in CC(Cl)OC(=O)CS 347.9, H-H in [H][H] (hydrogen) 435.4; ΔH 841.3 - 783.3 = 58.0 kJ/mol